# Calculated bond dissociation enthalpies (gas phase, 298.15 K, machine-learned potential, ±1.9 kJ/mol)

## COC(C)(C)CC=O

bond: radicals formed | bond dissociation enthalpy (kJ/mol)
C-C: CO[C](C)C + [CH2]C=O | 324.6
C-O: [CH3] (methyl radical) + CC(C)([O])CC=O | 346.2
C-C: [CH2]C(C)(C)OC + [CH]=O (formyl radical) | 348.6
C-O: C[O] (methoxy radical) + C[C](C)CC=O | 351.9
C-C: CO[C](C)CC=O + [CH3] (methyl radical) | 354.8
C-H: COC(C)(C)C[C]=O + [H] (hydrogen atom) | 372.7
C-H: COC(C)(C)[CH]C=O + [H] (hydrogen atom) | 383.8
C-H: [CH2]OC(C)(C)CC=O + [H] (hydrogen atom) | 399.9
C-H: [CH2]C(C)(CC=O)OC + [H] (hydrogen atom) | 427.0

## COC(C)(C)CCO

C-O: [CH3] (methyl radical) + CC(C)([O])CCO | 347.1
C-C: CO[C](C)CCO + [CH3] (methyl radical) | 357.3
C-C: CO[C](C)C + [CH2]CO | 361.6
C-O: C[O] (methoxy radical) + C[C](C)CCO | 363.5
C-C: [CH2]C(C)(C)OC + [CH2]O | 368.8
C-H: COC(C)(C)C[CH]O + [H] (hydrogen atom) | 387.2
C-O: [CH2]CC(C)(C)OC + [OH] (hydroxyl radical) | 398.3
C-H: [CH2]OC(C)(C)CCO + [H] (hydrogen atom) | 402.3
C-H: COC(C)(C)[CH]CO + [H] (hydrogen atom) | 418.2
C-H: [CH2]C(C)(CCO)OC + [H] (hydrogen atom) | 427.2
O-H: COC(C)(C)CC[O] + [H] (hydrogen atom) | 445.4

## COC(C)(C)CF

C-O: [CH3] (methyl radical) + CC(C)([O])CF | 346.7
C-C: CO[C](C)CF + [CH3] (methyl radical) | 354.6
C-O: C[O] (methoxy radical) + C[C](C)CF | 354.8
C-C: CO[C](C)C + [CH2]F | 364.5
C-H: [CH2]OC(C)(C)CF + [H] (hydrogen atom) | 400.8
C-H: COC(C)(C)[CH]F + [H] (hydrogen atom) | 418.7
C-H: [CH2]C(C)(CF)OC + [H] (hydrogen atom) | 428.9
C-F: [CH2]C(C)(C)OC + [F] (fluorine atom) | 472.9